**Computed bonds broken and formed (gas phase, 298.15 K, bond dissociation enthalpies in kcal/mol, from a machine-learned potential, ±0.6 kcal/mol)**

COC(=O)C(Cl)NC(=O)c1ccccc1 + C (methane) -> COC(=O)C(C)Cl + NC(=O)c1ccccc1 (carbamoylbenzene): ΔH -0.6 kcal/mol
  broken: C-N in COC(=O)C(Cl)NC(=O)c1ccccc1 88.2, C-H in C (methane) 104.7
  formed: C-C in COC(=O)C(C)Cl 83.1, N-H in NC(=O)c1ccccc1 (carbamoylbenzene) 110.4